**Electron affinities of radicals (calculated, gas phase, 298.15 K, ±0.02 eV)**

radical                     anion                        electron affinity (eV)
NCCNC(=O)[C](N)Cl           NCCNC(=O)[C-](N)Cl           1.364
BrC1C[N]CCO1                BrC1C[N-]CCO1                1.447
COc1csc([O])n1              COc1csc([O-])n1              2.348
CCC[N]C(=O)NCC(C)(C)C       CCC[N-]C(=O)NCC(C)(C)C       2.410
CCCNC(=O)[N]CC(C)(C)C       CCCNC(=O)[N-]CC(C)(C)C       2.448
NCC[N]C(=O)C(N)Cl           NCC[N-]C(=O)C(N)Cl           3.333
CC(C)(C)CC(O)COP([O])(=O)O  CC(C)(C)CC(O)COP(=O)([O-])O  4.719